Relaxed molecules: calculated positions (Å); atoms in the order of the SMILES, hydrogens last

atom x y z
C1 0.474 -3.641 -0.662
C2 1.223 -2.844 -1.417
C3 1.559 -1.431 -1.044
N4 0.791 -0.910 0.008
C5 1.179 0.306 0.567
C6 0.342 1.238 1.046
P7 -1.455 1.090 0.900
C8 -1.806 2.617 -0.056
C9 -1.951 1.661 2.573
N10 1.386 -0.604 -2.355
O11 2.274 -0.723 -3.183
O12 0.384 0.076 -2.467
H13 0.266 -4.653 -0.974
H14 0.066 -3.308 0.281
H15 1.648 -3.186 -2.351
H16 2.623 -1.317 -0.843
H17 -0.209 -0.987 -0.131
H18 2.254 0.435 0.625
H19 0.782 2.114 1.510
H20 -2.883 2.774 -0.106
H21 -1.339 3.492 0.398
H22 -1.426 2.495 -1.069
H23 -3.031 1.802 2.599
H24 -1.689 0.904 3.310
H25 -1.466 2.601 2.839

Bonds of each atom but hydrogen, with their lengths:
C1: C2 1.329, H13 1.079, H14 1.080
C2: C1 1.329, C3 1.500, H15 1.082
C3: C2 1.500, N4 1.403, N10 1.560, H16 1.089
N4: C3 1.403, C5 1.393, H17 1.013
C5: N4 1.393, C6 1.341, H18 1.084
C6: C5 1.341, P7 1.809, H19 1.085
P7: C6 1.809, C8 1.835, C9 1.836
C8: P7 1.835, H20 1.090, H21 1.091, H22 1.089
C9: P7 1.836, H23 1.089, H24 1.089, H25 1.091
N10: C3 1.560, O11 1.220, O12 1.216
O11: N10 1.220
O12: N10 1.216

Double bonds: C1=C2, C5=C6, N10=O11

SMILES: C=C[C@H](N/C=C\P(C)C)[N+](=O)[O-]

atom x y z
O1 0.837 -2.585 -2.490
C2 1.284 -2.463 -1.143
C3 1.368 -0.990 -0.803
C4 0.022 -0.285 -0.890
C5 -1.052 -0.779 0.117
C6 -1.727 0.500 0.659
C7 -1.071 0.965 1.962
C8 0.449 1.049 1.814
C9 0.881 1.713 0.503
C10 0.055 1.243 -0.699
C11 -1.422 1.532 -0.431
H12 0.764 -3.517 -2.701
H13 2.268 -2.928 -1.025
H14 0.587 -2.965 -0.465
H15 2.076 -0.517 -1.487
H16 1.786 -0.904 0.203
H17 -0.361 -0.462 -1.896
H18 -1.778 -1.421 -0.381
H19 -0.612 -1.366 0.927
H20 -2.797 0.360 0.816
H21 -1.321 0.284 2.778
H22 -1.476 1.946 2.227
H23 0.881 1.584 2.661
H24 0.860 0.040 1.856
H25 1.944 1.531 0.333
H26 0.761 2.797 0.587
H27 0.422 1.736 -1.602
H28 -2.017 1.343 -1.327
H29 -1.610 2.557 -0.104

Bonds of each atom but hydrogen, with their lengths:
O1: C2 1.424, H12 0.958
C2: O1 1.424, C3 1.514, H13 1.095, H14 1.094
C3: C2 1.514, C4 1.522, H15 1.092, H16 1.093
C4: C3 1.522, C5 1.553, C10 1.540, H17 1.091
C5: C4 1.553, C6 1.544, H18 1.090, H19 1.093
C6: C5 1.544, C7 1.531, C11 1.532, H20 1.090
C7: C6 1.531, C8 1.529, H21 1.092, H22 1.094
C8: C7 1.529, C9 1.532, H23 1.091, H24 1.090
C9: C8 1.532, C10 1.532, H25 1.092, H26 1.094
C10: C4 1.540, C9 1.532, C11 1.529, H27 1.092
C11: C6 1.532, C10 1.529, H28 1.092, H29 1.092

SMILES: OCC[C@H]1C[C@H]2CCC[C@@H]1C2

atom x y z
N1 0.453 2.435 -1.395
C2 0.265 1.105 -1.025
C3 -0.603 0.669 -0.107
C4 -0.689 -0.738 0.347
C5 0.484 -1.683 0.241
C6 0.062 -1.160 1.575
Br7 -0.760 -2.350 2.824
H8 0.724 2.565 -2.355
H9 -0.303 3.048 -1.141
H10 0.942 0.411 -1.508
H11 -1.282 1.374 0.360
H12 -1.656 -1.212 0.241
H13 0.265 -2.716 0.023
H14 1.420 -1.316 -0.153
H15 0.681 -0.432 2.073

Bonds of each atom but hydrogen, with their lengths:
N1: C2 1.393, H8 1.006, H9 1.006
C2: N1 1.393, C3 1.337, H10 1.083
C3: C2 1.337, C4 1.481, H11 1.085
C4: C3 1.481, C5 1.510, C6 1.500, H12 1.082
C5: C4 1.510, C6 1.494, H13 1.078, H14 1.080
C6: C4 1.500, C5 1.494, Br7 1.911, H15 1.078
Br7: C6 1.911

Double bond: C2=C3

SMILES: N/C=C/[C@H]1C[C@@H]1Br

atom x y z
C1 -0.025 -4.249 -1.876
O2 -0.234 -3.279 -0.842
C3 0.064 -2.021 -1.188
O4 0.454 -1.716 -2.290
C5 -0.199 -1.068 -0.048
C6 0.391 0.325 -0.264
C7 1.893 0.335 0.005
O8 2.598 -0.718 -0.636
Si9 -0.507 1.628 0.768
C10 -0.437 1.157 2.576
C11 0.305 3.291 0.513
C12 -2.290 1.715 0.214
H13 -0.325 -5.198 -1.448
H14 -0.631 -4.010 -2.746
H15 1.021 -4.269 -2.163
H16 -1.287 -1.037 0.061
H17 0.186 -1.525 0.865
H18 0.229 0.597 -1.314
H19 2.311 1.302 -0.286
H20 2.087 0.200 1.071
H21 2.259 -0.794 -1.532
H22 0.591 1.099 2.936
H23 -0.959 1.895 3.186
H24 -0.908 0.188 2.755
H25 1.334 3.299 0.875
H26 -0.240 4.071 1.048
H27 0.321 3.563 -0.544
H28 -2.365 1.935 -0.852
H29 -2.818 2.503 0.756
H30 -2.821 0.781 0.400

Bonds of each atom but hydrogen, with their lengths:
C1: O2 1.433, H13 1.083, H14 1.087, H15 1.085
O2: C1 1.433, C3 1.338
C3: O2 1.338, O4 1.208, C5 1.509
O4: C3 1.208
C5: C3 1.509, C6 1.528, H16 1.094, H17 1.091
C6: C5 1.528, C7 1.526, Si9 1.889, H18 1.097
C7: C6 1.526, O8 1.420, H19 1.093, H20 1.092
O8: C7 1.420, H21 0.961
Si9: C6 1.889, C10 1.870, C11 1.868, C12 1.869
C10: Si9 1.870, H22 1.091, H23 1.091, H24 1.092
C11: Si9 1.868, H25 1.091, H26 1.092, H27 1.092
C12: Si9 1.869, H28 1.091, H29 1.092, H30 1.090

Double bond: C3=O4

SMILES: COC(=O)C[C@H](CO)[Si](C)(C)C

atom x y z
O1 -1.910 0.276 -1.588
C2 -1.606 -1.090 -1.332
C3 -0.364 -1.137 -0.467
C4 0.867 -0.532 -1.178
C5 1.582 0.298 -0.114
C6 0.416 0.861 0.696
C7 0.824 1.463 2.008
F8 -0.231 1.922 2.696
F9 1.451 0.582 2.804
F10 1.663 2.496 1.843
C11 -0.532 -0.331 0.843
H12 -2.698 0.319 -2.131
H13 -2.439 -1.574 -0.812
H14 -1.427 -1.627 -2.270
H15 -0.180 -2.186 -0.230
H16 0.527 0.125 -1.979
H17 1.508 -1.295 -1.616
H18 2.190 -0.342 0.528
H19 2.225 1.072 -0.530
H20 -0.075 1.653 0.128
H21 -0.226 -0.934 1.698
H22 -1.561 -0.016 1.001

Bonds of each atom but hydrogen, with their lengths:
O1: C2 1.423, H12 0.958
C2: O1 1.423, C3 1.514, H13 1.095, H14 1.096
C3: C2 1.514, C4 1.545, C11 1.547, H15 1.091
C4: C3 1.545, C5 1.527, H16 1.090, H17 1.089
C5: C4 1.527, C6 1.527, H18 1.092, H19 1.089
C6: C5 1.527, C7 1.500, C11 1.530, H20 1.091
C7: C6 1.500, F8 1.341, F9 1.343, F10 1.341
F8: C7 1.341
F9: C7 1.343
F10: C7 1.341
C11: C3 1.547, C6 1.530, H21 1.090, H22 1.088

SMILES: OC[C@H]1CC[C@H](C(F)(F)F)C1

atom x y z
C1 2.383 -1.411 0.392
C2 1.569 -0.146 0.374
O3 1.931 0.844 -0.229
C4 0.279 -0.188 1.115
C5 -0.435 1.108 1.389
C6 -1.002 0.181 0.369
C7 -0.958 0.529 -1.072
C8 -2.178 0.497 -1.875
O9 -1.216 -0.557 -1.972
H10 3.303 -1.270 -0.166
H11 2.607 -1.694 1.422
H12 1.799 -2.221 -0.047
H13 0.176 -0.990 1.832
H14 -0.945 1.209 2.334
H15 0.071 1.988 1.019
H16 -1.864 -0.406 0.654
H17 -0.150 1.177 -1.382
H18 -3.111 0.219 -1.403
H19 -2.259 1.126 -2.753

Bonds of each atom but hydrogen, with their lengths:
C1: C2 1.504, H10 1.085, H11 1.091, H12 1.091
C2: C1 1.504, O3 1.214, C4 1.488
O3: C2 1.214
C4: C2 1.488, C5 1.505, C6 1.528, H13 1.081
C5: C4 1.505, C6 1.490, H14 1.079, H15 1.080
C6: C4 1.528, C5 1.490, C7 1.483, H16 1.081
C7: C6 1.483, C8 1.461, O9 1.434, H17 1.081
C8: C7 1.461, O9 1.430, H18 1.082, H19 1.083
O9: C7 1.434, C8 1.430

Double bond: C2=O3

SMILES: CC(=O)[C@H]1C[C@H]1[C@@H]1CO1

atom x y z
C1 -2.018 1.423 0.798
C2 -0.536 1.312 0.604
N3 0.142 2.336 0.975
O4 1.520 2.189 0.747
C5 0.015 0.065 0.022
C6 1.095 -0.599 0.609
C7 1.559 -1.793 0.074
C8 0.963 -2.333 -1.061
C9 -0.109 -1.677 -1.654
C10 -0.588 -0.491 -1.108
H11 -2.539 1.393 -0.160
H12 -2.253 2.359 1.296
H13 -2.384 0.588 1.395
H14 1.853 3.044 1.024
H15 1.567 -0.176 1.482
H16 2.390 -2.301 0.542
H17 1.330 -3.260 -1.478
H18 -0.579 -2.089 -2.536
H19 -1.426 0.009 -1.572

Bonds of each atom but hydrogen, with their lengths:
C1: C2 1.499, H11 1.091, H12 1.086, H13 1.090
C2: C1 1.499, N3 1.283, C5 1.482
N3: C2 1.283, O4 1.404
O4: N3 1.404, H14 0.958
C5: C2 1.482, C6 1.397, C10 1.396
C6: C5 1.397, C7 1.388, H15 1.079
C7: C6 1.388, C8 1.391, H16 1.081
C8: C7 1.391, C9 1.390, H17 1.081
C9: C8 1.390, C10 1.391, H18 1.081
C10: C5 1.396, C9 1.391, H19 1.081

Double bond: C2=N3
Aromatic bonds: C5:C6, C5:C10, C6:C7, C7:C8, C8:C9, C9:C10

SMILES: C/C(=N/O)c1ccccc1

atom x y z
C1 0.553 2.295 0.795
C2 0.922 1.560 -0.487
C3 -0.302 1.248 -1.292
O4 -0.210 0.215 -2.278
C5 -1.050 -0.012 -1.149
C6 -0.614 -1.088 -0.249
C7 0.444 -1.936 -0.254
C8 0.294 -2.763 0.906
C9 -0.842 -2.353 1.518
O10 -1.416 -1.329 0.827
H11 1.442 2.545 1.369
H12 0.022 3.222 0.579
H13 -0.091 1.677 1.420
H14 1.442 0.631 -0.259
H15 1.595 2.168 -1.095
H16 -0.876 2.108 -1.627
H17 -2.114 0.003 -1.361
H18 1.217 -1.965 -1.001
H19 0.942 -3.557 1.233
H20 -1.360 -2.668 2.404

Bonds of each atom but hydrogen, with their lengths:
C1: C2 1.523, H11 1.087, H12 1.090, H13 1.090
C2: C1 1.523, C3 1.498, H14 1.089, H15 1.092
C3: C2 1.498, O4 1.431, C5 1.472, H16 1.087
O4: C3 1.431, C5 1.425
C5: C3 1.472, O4 1.425, C6 1.469, H17 1.085
C6: C5 1.469, C7 1.356, O10 1.363
C7: C6 1.356, C8 1.432, H18 1.075
C8: C7 1.432, C9 1.354, H19 1.076
C9: C8 1.354, O10 1.362, H20 1.074
O10: C6 1.363, C9 1.362

Aromatic bonds: C6:C7, C6:O10, C7:C8, C8:C9, C9:O10

SMILES: CC[C@H]1O[C@H]1c1ccco1